## Conformers (calculated, isolated molecules, atoms numbered as in the SMILES, hydrogens last, ±0.1 kcal/mol)

### C=C[C@@H](CC(C)=O)OC/C=C/C(F)F

conformer: shape | relative energy (kcal/mol)
1: C1-C2-C3-C4 120°; C2-C3-C4-C5 -175°; C3-C4-C5-C6 -133°; C2-C3-O8-C9 78°; C3-O8-C9-C10 74° | 0.00
2: C1-C2-C3-C4 124°; C2-C3-C4-C5 66°; C3-C4-C5-C6 101°; C2-C3-O8-C9 73°; C3-O8-C9-C10 84° | 0.41
3: C1-C2-C3-C4 122°; C2-C3-C4-C5 64°; C3-C4-C5-C6 102°; C2-C3-O8-C9 65°; C3-O8-C9-C10 171° | 0.43
4: C1-C2-C3-C4 -109°; C2-C3-C4-C5 -175°; C3-C4-C5-C6 -121°; C2-C3-O8-C9 83°; C3-O8-C9-C10 -178° | 0.66
5: C1-C2-C3-C4 8°; C2-C3-C4-C5 -175°; C3-C4-C5-C6 -155°; C2-C3-O8-C9 99°; C3-O8-C9-C10 179° | 1.03

### C=C(CO/C=C/F)SC

1: C1-C2-C3-O4 136°; C2-C3-O4-C5 -73°; C3-O4-C5-C6 2°; C1-C2-S8-C9 143° | 0.00
2: C1-C2-C3-O4 127°; C2-C3-O4-C5 -63°; C3-O4-C5-C6 -140°; C1-C2-S8-C9 150° | 0.02
3: C1-C2-C3-O4 -9°; C2-C3-O4-C5 180°; C3-O4-C5-C6 -1°; C1-C2-S8-C9 116° | 0.27
4: C1-C2-C3-O4 -104°; C2-C3-O4-C5 -178°; C3-O4-C5-C6 -1°; C1-C2-S8-C9 147° | 0.36
5: C1-C2-C3-O4 9°; C2-C3-O4-C5 80°; C3-O4-C5-C6 -7°; C1-C2-S8-C9 136° | 0.47

### C=C(CO/C=C\F)SC

1: C1-C2-C3-O4 -128°; C2-C3-O4-C5 61°; C3-O4-C5-C6 164°; C1-C2-S8-C9 -151° | 0.00
2: C1-C2-C3-O4 -116°; C2-C3-O4-C5 63°; C3-O4-C5-C6 -166°; C1-C2-S8-C9 145° | 0.58
3: C1-C2-C3-O4 11°; C2-C3-O4-C5 79°; C3-O4-C5-C6 -1°; C1-C2-S8-C9 -118° | 0.70
4: C1-C2-C3-O4 -122°; C2-C3-O4-C5 -176°; C3-O4-C5-C6 -4°; C1-C2-S8-C9 -150° | 1.19
5: C1-C2-C3-O4 106°; C2-C3-O4-C5 178°; C3-O4-C5-C6 -153°; C1-C2-S8-C9 -146° | 1.61

### COc1ccc(COC(=N)CB(O)O)cc1

1: C1-O2-C3-C4 -2°; C5-C6-C7-O8 78°; C6-C7-O8-C9 86°; C7-O8-C9-N10 4°; O8-C9-C11-B12 63° | 0.00
2: C1-O2-C3-C4 -180°; C5-C6-C7-O8 -79°; C6-C7-O8-C9 173°; C7-O8-C9-N10 1°; O8-C9-C11-B12 56° | 0.05
3: C1-O2-C3-C4 -1°; C5-C6-C7-O8 77°; C6-C7-O8-C9 85°; C7-O8-C9-N10 5°; O8-C9-C11-B12 64° | 2.80

### Nc1ccc([C@@H](N)Cc2ccc(F)cc2)cc1

1: H18-N1-C2-C3 28°; C4-C5-C6-N7 -43°; C5-C6-N7-H23 -59°; C5-C6-C8-C9 63°; C6-C8-C9-C10 -88° | 0.00
2: H18-N1-C2-C3 27°; C4-C5-C6-N7 140°; C5-C6-N7-H23 -176°; C5-C6-C8-C9 177°; C6-C8-C9-C10 -82° | 0.01
3: H18-N1-C2-C3 155°; C4-C5-C6-N7 -28°; C5-C6-N7-H23 -51°; C5-C6-C8-C9 -66°; C6-C8-C9-C10 85° | 0.42
4: H18-N1-C2-C3 -155°; C4-C5-C6-N7 135°; C5-C6-N7-H23 67°; C5-C6-C8-C9 60°; C6-C8-C9-C10 87° | 0.93
5: H18-N1-C2-C3 -28°; C4-C5-C6-N7 -50°; C5-C6-N7-H23 -51°; C5-C6-C8-C9 60°; C6-C8-C9-C10 86° | 0.93

### CCC/C=C/c1cccc(C=O)c1

1: C1-C2-C3-C4 -66°; C2-C3-C4-C5 119°; C4-C5-C6-C7 168°; C9-C10-C11-O12 179° | 0.00
2: C1-C2-C3-C4 -65°; C2-C3-C4-C5 119°; C4-C5-C6-C7 -169°; C9-C10-C11-O12 179° | 0.01
3: C1-C2-C3-C4 178°; C2-C3-C4-C5 119°; C4-C5-C6-C7 -10°; C9-C10-C11-O12 -180° | 0.01
4: C1-C2-C3-C4 178°; C2-C3-C4-C5 119°; C4-C5-C6-C7 165°; C9-C10-C11-O12 -1° | 0.06
5: C1-C2-C3-C4 -178°; C2-C3-C4-C5 -118°; C4-C5-C6-C7 -13°; C9-C10-C11-O12 1° | 0.14